Conformers of C=C(C)CC(=N)OCc1ccc(C#N)cc1, calculated (gas phase, atoms numbered as in the SMILES, hydrogens last, ±0.1 kcal/mol)

conformer  shape                                                                                       ΔE (kcal/mol)
1          C1-C2-C4-C5 106°; C2-C4-C5-N6 -28°; C4-C5-O7-C8 -179°; C5-O7-C8-C9 81°; O7-C8-C9-C10 71°    0.00
2          C1-C2-C4-C5 106°; C2-C4-C5-N6 -23°; C4-C5-O7-C8 -180°; C5-O7-C8-C9 83°; O7-C8-C9-C10 73°    0.00
3          C1-C2-C4-C5 -105°; C2-C4-C5-N6 25°; C4-C5-O7-C8 -175°; C5-O7-C8-C9 83°; O7-C8-C9-C10 75°    0.09
4          C1-C2-C4-C5 105°; C2-C4-C5-N6 -22°; C4-C5-O7-C8 177°; C5-O7-C8-C9 179°; O7-C8-C9-C10 -44°   0.58
5          C1-C2-C4-C5 103°; C2-C4-C5-N6 -20°; C4-C5-O7-C8 177°; C5-O7-C8-C9 -180°; O7-C8-C9-C10 112°  0.73